Calculated tautomers (gas phase, 298.15 K, machine-learned potential, ±0.02 eV):

tautomer A: tautomer B, ΔH (A to B) (eV), ΔG (A to B) (eV)
COC(=O)C1=NC(=O)CC(=S)C1: COC(=O)c1cc(S)cc(O)n1, -1.206, -1.183
COC(=O)C1=CC(=S)CC(=O)N1: COC(=O)c1cc(S)cc(O)n1, -0.300, -0.280
COC(=O)C1=CC(=S)CC(O)=N1: COC(=O)c1cc(S)cc(O)n1, -0.895, -0.885
COC(=O)c1cc(=S)cc(O)[nH]1: COC(=O)c1cc(S)cc(O)n1, -0.375, -0.382
C=C(O)OC(C)CC(C)(C)C: CC(=O)OC(C)CC(C)(C)C, -1.138, -1.170
CCC(C)CC(=N)O: CCC(C)CC(N)=O, -0.491, -0.524
CCC(C)C=C(N)O: CCC(C)CC(N)=O, -1.006, -1.030
COC(=O)C(O)C(O)=CC(C)C: C=C(C)CC(O)C(O)C(=O)OC, 0.114, 0.123
COC(O)C(O)C(=O)C=C(C)C: C=C(C)CC(O)C(O)C(=O)OC, -0.410, -0.382
C=C(C)CC(=O)C(O)C(O)OC: C=C(C)CC(O)C(O)C(=O)OC, -0.482, -0.510
COC(=O)C(O)C(O)C=C(C)C: C=C(C)CC(O)C(O)C(=O)OC, 0.051, 0.060
CSN1CCC(Br)C=C1O: CSN1CCC(Br)CC1=O, -0.675, -0.676
OC(O)=CCCCCS: O=C(O)CCCCCS, -1.068, -1.128